Conformers, calculated (isolated molecules, atoms numbered as in the SMILES, hydrogens last, ±0.4 kJ/mol)

CO[C@@H](C=O)/C=C/[SiH3]:

conformer: shape | ΔE (kJ/mol)
1: C1-O2-C3-C4 72°; O2-C3-C4-O5 -150°; O2-C3-C6-C7 -6° | 0.0
2: C1-O2-C3-C4 160°; O2-C3-C4-O5 -160°; O2-C3-C6-C7 -11° | 0.3
3: C1-O2-C3-C4 170°; O2-C3-C4-O5 -167°; O2-C3-C6-C7 136° | 3.6
4: C1-O2-C3-C4 71°; O2-C3-C4-O5 5°; O2-C3-C6-C7 143° | 6.1
5: C1-O2-C3-C4 170°; O2-C3-C4-O5 6°; O2-C3-C6-C7 136° | 10.0

CO[C@@H](C=O)/C=C\[SiH3]:

1: C1-O2-C3-C4 156°; O2-C3-C4-O5 -154°; O2-C3-C6-C7 -22° | 0.0
2: C1-O2-C3-C4 75°; O2-C3-C4-O5 -151°; O2-C3-C6-C7 -3° | 0.7
3: C1-O2-C3-C4 165°; O2-C3-C4-O5 178°; O2-C3-C6-C7 166° | 3.5
4: C1-O2-C3-C4 78°; O2-C3-C4-O5 -5°; O2-C3-C6-C7 9° | 4.5
5: C1-O2-C3-C4 74°; O2-C3-C4-O5 -160°; O2-C3-C6-C7 164° | 6.1

C#CCC(=O)NCCc1ccccc1:

1: C2-C3-C4-O5 170°; C3-C4-N6-C7 175°; C4-N6-C7-C8 -82°; N6-C7-C8-C9 -59°; C7-C8-C9-C10 95° | 0.0
2: C2-C3-C4-O5 165°; C3-C4-N6-C7 174°; C4-N6-C7-C8 -83°; N6-C7-C8-C9 -57°; C7-C8-C9-C10 96° | 0.1
3: C2-C3-C4-O5 171°; C3-C4-N6-C7 175°; C4-N6-C7-C8 -80°; N6-C7-C8-C9 -58°; C7-C8-C9-C10 99° | 0.2
4: C2-C3-C4-O5 167°; C3-C4-N6-C7 175°; C4-N6-C7-C8 -96°; N6-C7-C8-C9 -60°; C7-C8-C9-C10 94° | 0.2
5: C2-C3-C4-O5 179°; C3-C4-N6-C7 -179°; C4-N6-C7-C8 80°; N6-C7-C8-C9 -177°; C7-C8-C9-C10 -98° | 3.2

CCOC(=O)OCNC(C)=O:

1: C1-C2-O3-C4 -178°; C2-O3-C4-O5 0°; O3-C4-O6-C7 179°; C4-O6-C7-N8 68°; O6-C7-N8-C9 93° | 0.0
2: C1-C2-O3-C4 83°; C2-O3-C4-O5 1°; O3-C4-O6-C7 -180°; C4-O6-C7-N8 68°; O6-C7-N8-C9 91° | 0.4
3: C1-C2-O3-C4 -178°; C2-O3-C4-O5 0°; O3-C4-O6-C7 -178°; C4-O6-C7-N8 71°; O6-C7-N8-C9 74° | 6.7
4: C1-C2-O3-C4 180°; C2-O3-C4-O5 180°; O3-C4-O6-C7 180°; C4-O6-C7-N8 -68°; O6-C7-N8-C9 -89° | 9.3
5: C1-C2-O3-C4 79°; C2-O3-C4-O5 -177°; O3-C4-O6-C7 -178°; C4-O6-C7-N8 67°; O6-C7-N8-C9 84° | 9.8

C[S@@](=O)[C@H]1C(=O)N[C@@H]1OC(F)(F)F:

1: C1-S2-C4-C5 75°; N7-C8-O9-C10 89°; C8-O9-C10-F11 -55° | 0.0
2: C1-S2-C4-C5 76°; N7-C8-O9-C10 168°; C8-O9-C10-F11 179° | 4.5
3: C1-S2-C4-C5 75°; N7-C8-O9-C10 -33°; C8-O9-C10-F11 -49° | 10.2

CC(=O)OCC(=N)CN:

1: C1-C2-O4-C5 -180°; C2-O4-C5-C6 84°; O4-C5-C6-N7 12°; C5-C6-C8-N9 -172°; C6-C8-N9-H18 63° | 0.0
2: C1-C2-O4-C5 -180°; C2-O4-C5-C6 -180°; O4-C5-C6-N7 0°; C5-C6-C8-N9 180°; C6-C8-N9-H18 56° | 0.1
3: C1-C2-O4-C5 -169°; C2-O4-C5-C6 76°; O4-C5-C6-N7 1°; C5-C6-C8-N9 172°; C6-C8-N9-H18 161°; hydrogen bond N7-H···N9 2.23 Å | 1.2
4: C1-C2-O4-C5 -179°; C2-O4-C5-C6 -172°; O4-C5-C6-N7 8°; C5-C6-C8-N9 71°; C6-C8-N9-H18 -172° | 3.6